**Reaction energies (calculated, isolated molecules, 298.15 K, from a machine-learned potential, ±4 kJ/mol)**

reaction                                                                                            type                                                    reaction enthalpy (kJ/mol)  Gibbs energy of reaction (kJ/mol)  log10 K
NC(=O)c1ccc2ccc(CCO)nc2c1 → C=Cc1ccc2ccc(C(N)=O)cc2n1 + water, O                                    reverse of the addition of water to the C=C bond        40.2                        -8.7                               1.5
C=Cc1cc(Cl)c2ccc(C(N)=O)cc2n1 + hydrogen chloride, Cl → C=Cc1ccc2ccc(C(N)=O)cc2n1 + chlorine, ClCl  reverse of the chlorination of the aromatic ring        121.7                       119.4                              -20.9
NC(=O)c1ccc2ccc(C(Br)CBr)nc2c1 → C=Cc1ccc2ccc(C(N)=O)cc2n1 + bromine, BrBr                          reverse of the addition of bromine to the C=C bond      109.4                       59.5                               -10.4
NC(=O)c1ccc2ccc(C3CC=CCC3)nc2c1 → C=Cc1ccc2ccc(C(N)=O)cc2n1 + 1,3-butadiene, C=CC=C                 reverse of the Diels-Alder reaction with 1,3-butadiene  159.8                       97.4                               -17.1